Conformers of Nc1ccc(C(=O)/C=C/[C@H](O)S)cc1 (calculated, gas phase, atoms numbered as in the SMILES, hydrogens last, machine-learned potential, ±0.1 kcal/mol)

conformer: shape | relative energy (kcal/mol)
- 1: H15-N1-C2-C3 159°; C4-C5-C6-O7 -5°; C5-C6-C8-C9 175°; C8-C9-C10-O11 7°; C9-C10-O11-H22 -166° | 0.00
- 2: H15-N1-C2-C3 25°; C4-C5-C6-O7 -172°; C5-C6-C8-C9 -172°; C8-C9-C10-O11 7°; C9-C10-O11-H22 -168° | 0.06
- 3: H15-N1-C2-C3 -24°; C4-C5-C6-O7 169°; C5-C6-C8-C9 170°; C8-C9-C10-O11 -2°; C9-C10-O11-H22 -75° | 0.83
- 4: H15-N1-C2-C3 -25°; C4-C5-C6-O7 -154°; C5-C6-C8-C9 34°; C8-C9-C10-O11 11°; C9-C10-O11-H22 -165° | 1.61
- 5: H15-N1-C2-C3 -24°; C4-C5-C6-O7 -169°; C5-C6-C8-C9 -167°; C8-C9-C10-O11 -127°; C9-C10-O11-H22 -165° | 1.70